Acidities (computed, isolated molecules, 298.15 K, ±0.5 kcal/mol)

CC#CCOCC(C)=O

ion formed: atom, deprotonation enthalpy (kcal/mol)
CC#CCO[CH-]C(C)=O: C, 363.2
[CH2-]C(=O)COCC#CC: C, 363.7

CC(=O)CCOCC(F)(F)F

CC(=O)[CH-]COCC(F)(F)F: C, 351.0
[CH2-]C(=O)CCOCC(F)(F)F: C, 357.2

CC(=O)CCOCC(F)F

CC(=O)[CH-]COCC(F)F: C, 353.4
[CH2-]C(=O)CCOCC(F)F: C, 357.0

CC(=O)CCOCCC(=O)O

CC(=O)CCOCCC(=O)[O-]: O, 338.2
CC(=O)[CH-]COCCC(=O)O: C, 342.2
[CH2-]C(=O)CCOCCC(=O)O: C, 355.3
CC(=O)CCOC[CH-]C(=O)O: C, 359.1

CC(=O)CCOCc1ccc(C(F)(F)F)cc1

CC(=O)[CH-]COCc1ccc(C(F)(F)F)cc1: C, 351.8
[CH2-]C(=O)CCOCc1ccc(C(F)(F)F)cc1: C, 358.9

CC(=O)COCC#N

CC(=O)[CH-]OCC#N: C, 353.0
[CH2-]C(=O)COCC#N: C, 354.0
CC(=O)CO[CH-]C#N: C, 366.8

CC(=O)COCC(C)(C)C

[CH2-]C(=O)COCC(C)(C)C: C, 363.6
CC(=O)[CH-]OCC(C)(C)C: C, 363.7

CC(=O)COCC(C)=O

CC(=O)[CH-]OCC(C)=O: C, 354.8
[CH2-]C(=O)COCC(C)=O: C, 354.8

CC(=O)COCC(C)C

[CH2-]C(=O)COCC(C)C: C, 364.2
CC(=O)[CH-]OCC(C)C: C, 364.5

CC(=O)COCC(N)=O

CC(=O)[CH-]OCC(N)=O: C, 346.6
[CH2-]C(=O)COCC(N)=O: C, 347.6
CC(=O)COCC([NH-])=O: N, 351.1
CC(=O)CO[CH-]C(N)=O: C, 367.4